**Conformers (computed, gas phase, atoms numbered as in the SMILES, hydrogens last, from a machine-learned potential, ±0.004 eV)**

CO[C@]12CC[C@@H](NO)[C@@]1(NN)CC2

conformer	shape	ΔE (eV)
1	C1-O2-C3-C4 -66°; C5-C6-N7-O8 -176°; C6-N7-O8-H23 -45°; C6-C9-N10-N11 -64°; C9-N10-N11-H25 -37°; hydrogen bond N11-H···O2 2.26 Å	0.000
2	C1-O2-C3-C4 -164°; C5-C6-N7-O8 -78°; C6-N7-O8-H23 126°; C6-C9-N10-N11 -72°; C9-N10-N11-H25 89°; hydrogen bond N11-H···O2 2.23 Å	0.068
3	C1-O2-C3-C4 -62°; C5-C6-N7-O8 -171°; C6-N7-O8-H23 -40°; C6-C9-N10-N11 81°; C9-N10-N11-H25 85°	0.079
4	C1-O2-C3-C4 52°; C5-C6-N7-O8 -170°; C6-N7-O8-H23 -132°; C6-C9-N10-N11 174°; C9-N10-N11-H25 -42°	0.079
5	C1-O2-C3-C4 -63°; C5-C6-N7-O8 40°; C6-N7-O8-H23 133°; C6-C9-N10-N11 -61°; C9-N10-N11-H25 -83°	0.089

CO[C@]12CC[C@H](Oc3ccccc3)CC[C@H]1N2

conformer	shape	ΔE (eV)
1	C1-O2-C3-C4 70°; C5-C6-O7-C8 72°; C6-O7-C8-C9 11°	0.000
2	C1-O2-C3-C4 70°; C5-C6-O7-C8 162°; C6-O7-C8-C9 -10°	0.000
3	C1-O2-C3-C4 71°; C5-C6-O7-C8 164°; C6-O7-C8-C9 -14°	0.000
4	C1-O2-C3-C4 -67°; C5-C6-O7-C8 165°; C6-O7-C8-C9 -14°	0.032
5	C1-O2-C3-C4 -67°; C5-C6-O7-C8 161°; C6-O7-C8-C9 173°	0.032

CO[C@]12CC[C@H](Oc3ccccc3)CC[C@@H]1N2

conformer	shape	ΔE (eV)
1	C1-O2-C3-C4 -90°; C5-C6-O7-C8 158°; C6-O7-C8-C9 0°	0.000
2	C1-O2-C3-C4 -90°; C5-C6-O7-C8 78°; C6-O7-C8-C9 -179°	0.017
3	C1-O2-C3-C4 -78°; C5-C6-O7-C8 158°; C6-O7-C8-C9 -1°	0.036
4	C1-O2-C3-C4 -76°; C5-C6-O7-C8 78°; C6-O7-C8-C9 2°	0.051

CO[C@]12CC[C@@H](Oc3ccccc3)CC[C@H]1N2

conformer	shape	ΔE (eV)
1	C1-O2-C3-C4 70°; C5-C6-O7-C8 -77°; C6-O7-C8-C9 -3°	0.000
2	C1-O2-C3-C4 71°; C5-C6-O7-C8 -160°; C6-O7-C8-C9 -179°	0.000
3	C1-O2-C3-C4 -67°; C5-C6-O7-C8 -160°; C6-O7-C8-C9 2°	0.020
4	C1-O2-C3-C4 -81°; C5-C6-O7-C8 -75°; C6-O7-C8-C9 -7°	0.067